Computed conformers of C[C@]1(C(=O)c2cncs2)N[C@@H]([N+](=O)[O-])C[C@H]2CCC[C@H]21 (isolated molecules, atoms numbered as in the SMILES, hydrogens last, ±0.1 kcal/mol):

conformer	shape	energy above the lowest (kcal/mol)
1	C1-C2-C3-O4 90°; C2-C3-C5-C6 0°; N10-C11-N12-O13 36°; C1 on C2 axial; C3 on C2 equatorial; N12 on C11 equatorial; C17 on C16 equatorial; C19 on C20 axial	0.00
2	C1-C2-C3-O4 44°; C2-C3-C5-C6 180°; N10-C11-N12-O13 -44°; C1 on C2 axial; C3 on C2 equatorial; N12 on C11 equatorial; C17 on C16 equatorial; C19 on C20 axial	0.27
3	C1-C2-C3-O4 -127°; C2-C3-C5-C6 7°; N10-C11-N12-O13 -145°; C1 on C2 axial; C3 on C2 equatorial; N12 on C11 equatorial; C17 on C16 equatorial; C19 on C20 axial	0.52
4	C1-C2-C3-O4 44°; C2-C3-C5-C6 -5°; N10-C11-N12-O13 -39°; C1 on C2 axial; C3 on C2 equatorial; N12 on C11 equatorial; C17 on C16 equatorial; C19 on C20 axial	0.55
5	C1-C2-C3-O4 -127°; C2-C3-C5-C6 -173°; N10-C11-N12-O13 -146°; C1 on C2 axial; C3 on C2 equatorial; N12 on C11 equatorial; C17 on C16 equatorial; C19 on C20 axial	1.39